Reaction enthalpies from bond strengths (calculated, isolated molecules, 298.15 K, bond dissociation enthalpies in kcal/mol, ±0.5 kcal/mol)

NCc1cncc(CO)c1 + OO → NCc1cncc(O)c1 + OCO; broken C-C in NCc1cncc(CO)c1 98.8, O-O in OO 50.1; formed C-O in NCc1cncc(O)c1 110.9, C-O in OCO 98.7; ΔH 148.9 - 209.6 = -60.7 kcal/mol